Tautomers, calculated (gas phase, 298.15 K, machine-learned potential, ±0.5 kcal/mol)

{"tautomer_a": "CNC(=O)C(N)[Si](C)(C)C", "tautomer_b": "CNC(O)=C(N)[Si](C)(C)C", "delta_h_a_to_b_kcal_per_mol": 23.9, "delta_g_a_to_b_kcal_per_mol": 24.4, "b_at_equilibrium": "<1"}
{"tautomer_a": "CNC(=O)C(N)[Si](C)(C)C", "tautomer_b": "CNC(O)C(=N)[Si](C)(C)C", "delta_h_a_to_b_kcal_per_mol": 23.1, "delta_g_a_to_b_kcal_per_mol": 23.8, "b_at_equilibrium": "<1"}
{"tautomer_a": "CNC(=O)C(N)[Si](C)(C)C", "tautomer_b": "CN=C(O)C(N)[Si](C)(C)C", "delta_h_a_to_b_kcal_per_mol": 13.8, "delta_g_a_to_b_kcal_per_mol": 14.2, "b_at_equilibrium": "<1"}
{"tautomer_a": "O=C(C[SiH3])Cc1ccc([N+](=O)[O-])cc1", "tautomer_b": "O=[N+]([O-])c1ccc(C=C(O)C[SiH3])cc1", "delta_h_a_to_b_kcal_per_mol": 8.1, "delta_g_a_to_b_kcal_per_mol": 8.1, "b_at_equilibrium": "<1"}
{"tautomer_a": "O=C(C[SiH3])Cc1ccc([N+](=O)[O-])cc1", "tautomer_b": "O=[N+]([O-])c1ccc(CC(O)=C[SiH3])cc1", "delta_h_a_to_b_kcal_per_mol": 8.8, "delta_g_a_to_b_kcal_per_mol": 8.8, "b_at_equilibrium": "<1"}
{"tautomer_a": "CC(C)(C)C1CCN(CO)C(=O)C1", "tautomer_b": "CC(C)(C)C1C=C(O)N(CO)CC1", "delta_h_a_to_b_kcal_per_mol": 23.3, "delta_g_a_to_b_kcal_per_mol": 23.2, "b_at_equilibrium": "<1"}